Computed positions (bohr) and forces (hartree/bohr, ±0.00018), distorted molecules. Atoms in the order of the SMILES, hydrogens last

# OCC/C=C/C=N/c1ccc(C(F)(F)F)cc1

Energy above the relaxed shape: 0.0182 hartree

atom  x (bohr)  y (bohr)  z (bohr)  Fx (hartree/bohr)  Fy (hartree/bohr)  Fz (hartree/bohr)
O1    6.639     6.682     2.988     -0.0127            -0.0225            0.0038
C2    7.189     7.223     0.409     -0.0102            -0.0241            0.0161
C3    4.737     7.288     -1.108    0.0519             -0.0362            -0.0427
C4    3.596     4.722     -1.288    -0.0176            0.0046             0.0091
C5    1.393     4.145     -0.157    0.0128             -0.0220            -0.0040
C6    0.387     1.585     -0.258    -0.0056            -0.0023            -0.0012
N7    -1.625    0.937     0.903     -0.0157            -0.0025            0.0042
C8    -2.665    -1.524    0.534     0.0323             0.0164             -0.0249
C9    -3.490    -2.860    2.601     -0.0051            0.0155             0.0330
C10   -4.436    -5.252    2.412     0.0005             -0.0130            -0.0320
C11   -4.516    -6.410    -0.034    -0.0052            0.0136             0.0422
C12   -5.575    -8.988    -0.236    -0.0168            -0.0188            0.0331
F13   -8.108    -9.079    0.342     0.0209             0.0036             0.0029
F14   -4.405    -10.639   1.463     -0.0152            0.0216             -0.0233
F15   -5.404    -9.941    -2.493    0.0091             -0.0113            -0.0188
C16   -3.756    -5.043    -2.085    0.0086             -0.0059            -0.0382
C17   -2.715    -2.626    -1.864    -0.0215            -0.0161            0.0325
H18   5.661     5.089     3.033     0.0135             0.0221             -0.0002
H19   8.524     5.778     -0.287    -0.0049            0.0074             -0.0045
H20   8.094     9.011     0.488     0.0081             0.0162             -0.0057
H21   5.305     7.809     -3.055    -0.0059            0.0045             0.0069
H22   3.518     8.596     -0.369    -0.0313            0.0325             0.0186
H23   4.517     3.257     -2.375    0.0050             0.0008             -0.0009
H24   0.370     5.445     0.967     -0.0082            0.0139             0.0079
H25   1.416     0.207     -1.367    0.0059             -0.0039            -0.0062
H26   -3.395    -1.856    4.416     -0.0019            -0.0085            -0.0072
H27   -5.145    -6.211    4.032     -0.0019            -0.0074            0.0084
H28   -3.909    -5.920    -3.985    0.0021             0.0079             0.0156
H29   -2.201    -1.583    -3.451    0.0092             0.0139             -0.0246

Bond to hydrogen, length, relaxed length, force on H away from its neighbour:
O1–H18 1.870 1.816 -0.0259
C2–H19 2.087 2.068 -0.0068
C2–H20 2.006 2.056 0.0179
C3–H21 2.094 2.065 -0.0069
C3–H22 1.935 2.060 0.0488
C4–H23 2.044 2.053 0.0022
C5–H24 2.000 2.047 0.0177
C6–H25 2.046 2.069 0.0090
C9–H26 2.076 2.040 -0.0105
C10–H27 2.012 2.042 0.0110
C16–H28 2.098 2.039 -0.0176
C17–H29 1.967 2.044 0.0296

# Cc1ccc(COC(=S)Cc2ccccc2)cc1

Energy above the relaxed shape: 0.2989 hartree

atom  x (bohr)  y (bohr)  z (bohr)  Fx (hartree/bohr)  Fy (hartree/bohr)  Fz (hartree/bohr)
C1    -4.987    1.776     6.195     -0.0833            0.0545             0.0154
C2    -2.880    0.970     4.954     0.1516             -0.1650            -0.0003
C3    -1.212    1.788     3.026     -0.0701            0.0835             0.0230
C4    1.011     0.734     2.077     -0.0549            -0.0198            0.0481
C5    1.602     -1.630    3.098     0.0102             0.0433             -0.0522
C6    3.952     -2.537    1.780     0.0606             -0.0378            0.0847
O7    4.291     -2.353    -0.798    -0.0418            -0.0161            -0.0085
C8    2.586     -3.816    -2.161    0.0251             0.0009             0.0041
S9    0.844     -6.219    -1.059    0.0207             0.0356             -0.0193
C10   2.928     -2.640    -4.721    -0.4910            -0.1579            0.0552
C11   1.276     -0.171    -4.807    -0.0358            -0.0172            0.0093
C12   2.627     2.077     -4.881    -0.1495            0.0061             0.0102
C13   1.210     4.349     -4.738    -0.0507            -0.0728            -0.0148
C14   -1.474    4.254     -4.760    0.0497             0.0748             0.0323
C15   -2.692    2.041     -4.462    -0.0854            0.0132             -0.0107
C16   -1.595    -0.154    -4.604    0.1059             -0.1382            -0.0249
C17   0.068     -2.858    4.912     0.0337             0.0141             -0.0117
C18   -1.929    -1.641    6.093     0.0544             0.0968             -0.1306
H19   -6.396    0.377     6.920     0.0176             0.0103             -0.0114
H20   -5.804    3.046     4.841     -0.0282            0.0085             -0.0060
H21   -4.533    3.099     7.643     0.0047             0.0056             0.0226
H22   -1.915    3.848     2.540     0.0221             -0.0387            -0.0086
H23   1.853     1.664     0.538     0.0191             0.0052             -0.0132
H24   5.807     -1.746    2.637     -0.0344            0.0024             -0.0135
H25   4.181     -4.477    2.441     0.0004             -0.0111            -0.0106
H26   4.317     -2.191    -5.161    0.4111             0.1149             -0.1164
H27   1.906     -4.117    -6.379    0.0352             0.0413             0.0480
H28   4.432     2.006     -4.868    0.1238             0.0012             -0.0015
H29   2.040     6.030     -4.902    0.0352             0.0661             -0.0020
H30   -2.453    6.124     -4.399    0.0089             -0.0271            -0.0133
H31   -4.742    1.978     -4.455    -0.0014            0.0076             0.0044
H32   -2.492    -2.330    -4.893    0.0178             0.0706             0.0167
H33   0.817     -4.728    5.340     -0.0124            0.0003             0.0095
H34   -2.718    -2.750    7.293     -0.0690            -0.0549            0.0856

Bond to hydrogen, length, relaxed length, force on H away from its neighbour:
C1–H19 2.114 2.058 -0.0225
C1–H20 2.028 2.057 0.0207
C1–H21 2.013 2.059 0.0210
C3–H22 2.230 2.046 -0.0408
C4–H23 1.986 2.045 0.0208
C6–H24 2.191 2.055 -0.0335
C6–H25 2.062 2.056 0.0071
C10–H26 1.525 2.061 0.4420
C10–H27 2.444 2.053 -0.0722
C12–H28 1.806 2.043 0.1236
C13–H29 1.882 2.041 0.0747
C14–H30 2.141 2.043 -0.0300
C15–H31 2.051 2.043 0.0012
C16–H32 2.371 2.046 -0.0736
C17–H33 2.059 2.046 -0.0028
C18–H34 1.814 2.045 0.1202

# OCC[C@@H](O)[C@H](O)CCF

Energy above the relaxed shape: 0.3274 hartree

atom  x (bohr)  y (bohr)  z (bohr)  Fx (hartree/bohr)  Fy (hartree/bohr)  Fz (hartree/bohr)
O1    -2.612    -3.498    2.592     -0.0265            0.0029             -0.0244
C2    -4.650    -2.530    0.780     0.3373             0.1862             0.0289
C3    -2.899    -2.033    -1.628    -0.1034            0.1633             0.0275
C4    -1.189    0.525     -1.856    0.0247             0.0158             0.1026
O5    -2.475    2.996     -0.811    0.0044             -0.0450            -0.0624
C6    1.427     0.376     0.058     -0.1609            0.2112             -0.0552
O7    0.637     0.371     2.435     0.2148             0.2736             -0.0469
C8    3.327     2.401     -0.858    -0.1062            -0.0455            0.0302
C9    5.437     1.760     0.663     0.0952             0.1312             -0.0955
F10   6.408     -0.292    -0.224    0.0375             -0.0787            -0.0187
H11   -3.475    -3.822    4.111     -0.0074            -0.0077            0.0218
H12   -5.780    -3.642    0.518     -0.2281            -0.2201            -0.0504
H13   -5.075    -0.796    1.530     -0.0275            0.0398             0.0111
H14   -1.969    -3.362    -2.423    0.0614             -0.1020            -0.0429
H15   -4.311    -1.293    -3.015    0.0011             -0.0187            0.0001
H16   -0.422    0.899     -3.728    -0.0178            0.0007             -0.0034
H17   -2.283    3.126     0.958     0.0112             -0.0119            0.0181
H18   1.920     -1.181    -0.052    0.1087             -0.2671            -0.0564
H19   -0.344    -0.535    3.083     -0.2167            -0.2193            0.1172
H20   3.118     1.778     -2.760    0.0323             0.0108             -0.0224
H21   2.356     4.131     -0.569    0.0027             0.0220             0.0024
H22   6.908     3.537     -0.007    -0.0218            -0.0434            0.0343
H23   5.245     1.683     2.518     -0.0153            0.0018             0.0843

Bond to hydrogen, length, relaxed length, force on H away from its neighbour:
O1–H11 1.777 1.811 0.0236
C2–H12 1.607 2.060 0.3209
C2–H13 1.936 2.064 0.0460
C3–H14 1.806 2.063 0.1255
C3–H15 2.113 2.064 -0.0073
C4–H16 2.057 2.064 -0.0034
O5–H17 1.784 1.825 0.0183
C6–H18 1.637 2.066 0.2906
O7–H19 1.484 1.831 0.3282
C8–H20 2.012 2.062 0.0145
C8–H21 2.005 2.064 0.0180
C9–H22 2.402 2.057 -0.0550
C9–H23 1.866 2.054 0.0853

# FC[C@@H](OC(F)(F)F)c1ccccc1

Energy above the relaxed shape: 0.0509 hartree

atom  x (bohr)  y (bohr)  z (bohr)  Fx (hartree/bohr)  Fy (hartree/bohr)  Fz (hartree/bohr)
F1    -5.907    0.916     -3.071    0.0277             -0.0057            -0.0012
C2    -3.309    0.289     -2.994    -0.0104            -0.0246            0.0428
C3    -2.268    0.683     -0.235    0.0264             -0.0444            -0.0532
O4    -3.589    -1.072    1.317     0.0007             -0.0125            -0.0222
C5    -3.918    -0.312    3.614     -0.0403            -0.0163            0.0691
F6    -5.099    -2.202    5.117     0.0251             0.0277             -0.0382
F7    -5.446    1.678     3.801     -0.0048            0.0058             -0.0045
F8    -1.834    0.317     4.816     0.0154             -0.0005            0.0034
C9    0.615     0.191     -0.217    -0.0545            0.0884             -0.0258
C10   1.505     -2.080    -0.383    -0.0212            -0.1345            0.0324
C11   4.044     -2.564    -0.215    0.0446             -0.0220            -0.0166
C12   5.764     -0.577    -0.385    0.0194             -0.0289            0.0008
C13   4.757     1.831     -0.436    0.0644             0.0220             -0.0221
C14   2.289     2.231     -0.589    -0.0772            0.0274             0.0287
H15   -3.052    -1.780    -3.336    -0.0067            0.0187             -0.0076
H16   -2.252    1.474     -4.242    0.0023             0.0051             -0.0112
H17   -2.563    2.545     0.171     -0.0159            0.0484             0.0246
H18   0.139     -3.842    -0.124    0.0287             0.0403             -0.0094
H19   4.740     -4.541    -0.183    -0.0064            0.0168             -0.0002
H20   7.863     -0.953    -0.620    -0.0315            0.0075             0.0100
H21   6.054     3.410     -0.692    -0.0032            -0.0020            0.0039
H22   1.384     4.148     -0.555    0.0174             -0.0168            -0.0038

Bond to hydrogen, length, relaxed length, force on H away from its neighbour:
C2–H15 2.113 2.061 -0.0179
C2–H16 2.020 2.057 0.0111
C3–H17 1.928 2.061 0.0543
C10–H18 2.244 2.042 -0.0502
C11–H19 2.096 2.043 -0.0180
C12–H20 2.145 2.041 -0.0332
C13–H21 2.059 2.043 -0.0040
C14–H22 2.120 2.044 -0.0227